Conformers (calculated, isolated molecules, atoms numbered as in the SMILES, hydrogens last, from a machine-learned potential, ±0.4 kJ/mol):

**CN1CCCc2ccc(NC(=O)c3cc(N)cs3)c(N)c21**

conformer,shape,energy above the lowest (kJ/mol)
1,C8-C9-N10-C11 129°; C9-N10-C11-O12 3°; N10-C11-C13-C14 -14°; C14-C15-N16-H35 40°; C9-C19-N20-H38 39°; hydrogen bond N20-H···O12 1.94 Å,0.0
2,C8-C9-N10-C11 24°; C9-N10-C11-O12 1°; N10-C11-C13-C14 170°; C14-C15-N16-H35 -33°; C9-C19-N20-H38 42°,1.8
3,C8-C9-N10-C11 -26°; C9-N10-C11-O12 -5°; N10-C11-C13-C14 -11°; C14-C15-N16-H35 -164°; C9-C19-N20-H38 -165°,3.2
4,C8-C9-N10-C11 25°; C9-N10-C11-O12 4°; N10-C11-C13-C14 2°; C14-C15-N16-H35 -164°; C9-C19-N20-H38 44°,3.5

**CSc1ccc2cccc(C)c2c1**

conformer,shape,energy above the lowest (kJ/mol)
1,C1-S2-C3-C4 -59°,0.0
2,C1-S2-C3-C4 105°,2.2

**COc1ccc(O[C@H]2C[C@H](Cl)[C@H]3[C@H](CF)CC[C@H]32)cc1**

conformer,shape,energy above the lowest (kJ/mol)
1,C1-O2-C3-C4 -1°; C5-C6-O7-C8 -6°; C6-O7-C8-C9 173°; C12-C13-C14-F15 62°,0.0
2,C1-O2-C3-C4 0°; C5-C6-O7-C8 -5°; C6-O7-C8-C9 172°; C12-C13-C14-F15 -61°,1.6
3,C1-O2-C3-C4 -180°; C5-C6-O7-C8 -3°; C6-O7-C8-C9 170°; C12-C13-C14-F15 177°,2.3
4,C1-O2-C3-C4 -180°; C5-C6-O7-C8 179°; C6-O7-C8-C9 79°; C12-C13-C14-F15 62°,3.2
5,C1-O2-C3-C4 0°; C5-C6-O7-C8 -174°; C6-O7-C8-C9 76°; C12-C13-C14-F15 -55°,5.0

**COc1ccc(O[C@H]2C[C@H](Cl)[C@H]3[C@H](CF)CC[C@@H]32)cc1**

conformer,shape,energy above the lowest (kJ/mol)
1,C1-O2-C3-C4 0°; C5-C6-O7-C8 -3°; C6-O7-C8-C9 75°; C12-C13-C14-F15 -59°,0.0
2,C1-O2-C3-C4 178°; C5-C6-O7-C8 171°; C6-O7-C8-C9 172°; C12-C13-C14-F15 -60°,2.0
3,C1-O2-C3-C4 -1°; C5-C6-O7-C8 175°; C6-O7-C8-C9 76°; C12-C13-C14-F15 -177°,2.0
4,C1-O2-C3-C4 -179°; C5-C6-O7-C8 -178°; C6-O7-C8-C9 164°; C12-C13-C14-F15 -60°,2.2
5,C1-O2-C3-C4 180°; C5-C6-O7-C8 -11°; C6-O7-C8-C9 172°; C12-C13-C14-F15 -60°,3.0